# Deprotonation enthalpies (calculated, gas phase, 298.15 K, ±2 kJ/mol)

## O=C(C[N+](=O)[O-])NCF

ion formed: atom; deprotonation enthalpy (kJ/mol)
O=C([CH-][N+](=O)[O-])NCF: C; 1362
O=C(C[N+](=O)[O-])[N-]CF: N; 1416

## O=C(C[N+](=O)[O-])NCS

O=C([CH-][N+](=O)[O-])NCS: C; 1368
O=C(C[N+](=O)[O-])NC[S-]: S; 1410
O=C(C[N+](=O)[O-])[N-]CS: N; 1413